# Computed reaction enthalpies from bond strengths (gas phase, 298.15 K, bond dissociation enthalpies in kJ/mol, from a machine-learned potential, ±2 kJ/mol)

CCc1ccoc1 + hydrogen, [H][H] -> ethane, CC + furan, c1ccoc1: ΔH -32.9 kJ/mol
  broken: C-C in CCc1ccoc1 456.5, H-H in hydrogen, [H][H] 435.4
  formed: C-H in ethane, CC 422.8, C-H in furan, c1ccoc1 502.0

CCc1cocc1C(C)C + hydrogen peroxide, OO -> ethanol, CCO + CC(C)c1cocc1O: ΔH -200.4 kJ/mol
  broken: C-C in CCc1cocc1C(C)C 454.7, O-O in hydrogen peroxide, OO 209.5
  formed: C-O in ethanol, CCO 392.7, C-O in CC(C)c1cocc1O 471.9